Bond dissociation enthalpies (calculated, gas phase, 298.15 K, ±0.6 kcal/mol)

**O=C(CC(=O)c1ccccc1)B(O)O**

| bond | radicals formed | bond dissociation enthalpy (kcal/mol) |
| --- | --- | --- |
| C-C | O=[C]B(O)O + [CH2]C(=O)c1ccccc1 | 74.4 |
| C-C | [CH2]C(=O)B(O)O + O=[C]c1ccccc1 | 76.0 |
| C-H | O=C([CH]C(=O)c1ccccc1)B(O)O + hydrogen atom ([H]) | 90.6 |
| C-B | O=[C]CC(=O)c1ccccc1 + O[B]O | 94.2 |
| C-C | O=[C]CC(=O)B(O)O + phenyl radical ([c]1ccccc1) | 99.3 |
| O-H | [O]B(O)C(=O)CC(=O)c1ccccc1 + hydrogen atom ([H]) | 109.5 |
| C-H | O=C(CC(=O)c1[c]cccc1)B(O)O + hydrogen atom ([H]) | 112.2 |
| C-H | O=C(CC(=O)c1cc[c]cc1)B(O)O + hydrogen atom ([H]) | 113.0 |
| C-H | O=C(CC(=O)c1c[c]ccc1)B(O)O + hydrogen atom ([H]) | 113.3 |
| B-O | O=C([B]O)CC(=O)c1ccccc1 + hydroxyl radical ([OH]) | 149.3 |

**OB(O)c1ccc(-c2ccco2)[nH]1**

| bond | radicals formed | bond dissociation enthalpy (kcal/mol) |
| --- | --- | --- |
| N-H | OB(O)C1=CC=C(c2ccco2)[N]1 + hydrogen atom ([H]) | 88.5 |
| O-H | [O]B(O)c1ccc(-c2ccco2)[nH]1 + hydrogen atom ([H]) | 113.3 |
| C-H | OB(O)c1[c]cc(-c2ccco2)[nH]1 + hydrogen atom ([H]) | 118.2 |
| C-H | OB(O)c1c[c]c(-c2ccco2)[nH]1 + hydrogen atom ([H]) | 119.6 |
| C-H | OB(O)c1ccc(-c2c[c]co2)[nH]1 + hydrogen atom ([H]) | 119.9 |
| C-H | OB(O)c1ccc(-c2cc[c]o2)[nH]1 + hydrogen atom ([H]) | 120.2 |
| C-H | OB(O)c1ccc(-c2[c]cco2)[nH]1 + hydrogen atom ([H]) | 120.2 |
| C-B | O[B]O + [c]1ccc(-c2ccco2)[nH]1 | 130.4 |
| C-C | OB(O)c1cc[c][nH]1 + [c]1ccco1 | 135.1 |
| B-O | hydroxyl radical ([OH]) + O[B]c1ccc(-c2ccco2)[nH]1 | 148.5 |